Reaction energies (calculated, gas phase, 298.15 K, from a machine-learned potential, ±0.03 eV)

reaction: type | heat of reaction (eV) | Gibbs energy of reaction (eV)
- CC(=O)N1CCOCC1 + chlorine (ClCl) → O=C(CCl)N1CCOCC1 + hydrogen chloride (Cl): chlorination of a saturated carbon | -1.087 | -1.053
- CC(=O)N1CCOCC1 + chlorine (ClCl) → CC(=O)N1CCOCC1Cl + hydrogen chloride (Cl): chlorination of a saturated carbon | -1.391 | -1.355
- CC(=O)Oc1ccc2ccc(OC(C)=O)nc2c1 + chlorine (ClCl) → CC(=O)Oc1ccc2ccc(OC(=O)CCl)nc2c1 + hydrogen chloride (Cl): chlorination of a saturated carbon | -0.981 | -0.935
- CC(=O)Oc1ccc2ccc(OC(C)=O)nc2c1 + methane (C) → ethane (CC) + CC(=O)Oc1ccc2ccc(OC=O)nc2c1: exchange of groups with methane | 0.400 | 0.376
- CC(=O)NCN=CCC1CC1 + hydrogen ([H][H]) → CCCCC=NCNC(C)=O: opening of the three-membered ring with hydrogen | -1.572 | -1.253
- CC(=O)NCN=CCC1CC1 + hydrogen ([H][H]) → CC(=O)NCN=CCC(C)C: opening of the three-membered ring with hydrogen | -1.687 | -1.358